# Geometry (computed, isolated molecules, Å, at the energy minimum)

## O/N=C\c1ccc2ccccc2c1, C11H9NO

Rotational constants (GHz): 1.913, 0.505, 0.399

22
O/N=C\c1ccc2ccccc2c1
C -1.7109 -0.2253 0.0003
C 3.3307 -0.2196 -0.4680
C -0.7021 0.5867 0.4812
C -0.0631 -1.5990 -1.1507
H -2.1543 -1.9654 -1.2054
C 2.3436 -1.0308 -0.9654
H 0.1818 -2.4439 -1.7806
H -3.7913 -0.8094 -0.1771
H -0.9326 1.4299 1.1099
C 0.6518 0.3255 0.1622
C 0.9838 -0.7790 -0.6620
H -3.6744 2.3110 1.9927
H 2.5908 -1.8763 -1.5939
O -3.0193 1.7760 1.5396
H 3.7891 1.5163 0.7367
H 1.4343 1.9932 1.2849
C 1.6933 1.1503 0.6581
H 4.3667 -0.4217 -0.7003
C 3.0021 0.8838 0.3515
N -3.8141 0.7931 0.9447
C -3.1421 -0.0653 0.2695
C -1.3636 -1.3301 -0.8281

## O/N=C\c1ccc2cccnc2c1, C10H8N2O

Rotational constants (GHz): 2.576, 0.448, 0.381

21
O/N=C\c1ccc2cccnc2c1
C -0.5020 -0.7919 0.9129
C 1.1792 0.3867 -0.3960
C 0.8583 -0.5106 0.6448
H 1.7566 2.0067 -2.2659
C -0.7935 -1.6954 1.9596
H -2.5384 -0.3790 0.3363
N 1.8847 -1.0690 1.3503
H -1.8234 -1.9342 2.1903
N 0.0859 2.6147 -3.0860
C 1.5674 -1.9009 2.3146
H 2.2273 0.5828 -0.5794
C 0.1986 0.9941 -1.1552
H -1.9399 1.1749 -1.4605
C -1.1684 0.7060 -0.8765
H 0.0656 -2.9461 3.4693
H -1.5669 3.0959 -3.7629
H 2.3945 -2.3340 2.8641
C 0.2410 -2.2511 2.6613
O -1.3078 2.5114 -3.0475
C -1.4985 -0.1626 0.1289
C 0.6800 1.9016 -2.2027

## O/N=C\c1ccc2ccnnc2c1, C9H7N3O

Rotational constants (GHz): 2.602, 0.448, 0.382

20
O/N=C\c1ccc2ccnnc2c1
H 4.7013 0.8319 -1.1115
N 3.4035 -0.2964 -1.7939
O 3.7827 0.6855 -0.8758
C -2.2739 0.5745 1.6225
C -0.1124 -0.9003 -0.9792
C -3.3999 -0.1281 1.2842
N -2.3943 -1.2652 -0.4470
H -0.2413 -1.6299 -1.7674
C -1.1132 0.3415 0.8690
C 0.1362 0.9756 1.0782
C 1.2114 0.6785 0.2871
C 1.0988 -0.2775 -0.7690
C 2.1842 -0.6710 -1.6753
H 1.9277 -1.4299 -2.4049
C -1.2320 -0.6038 -0.1706
H 0.2310 1.7019 1.8744
H -2.2783 1.2821 2.4404
H 2.1546 1.1665 0.4564
H -4.3317 -0.0050 1.8157
N -3.4543 -1.0310 0.2665

## O/N=C/c1ccc2cncnc2c1, C9H7N3O

Rotational constants (GHz): 2.856, 0.401, 0.352

20
O/N=C/c1ccc2cncnc2c1
N -2.1037 -2.1197 -1.8935
H 2.2541 0.0560 -1.5961
H 0.2427 -1.2487 -2.2148
O -3.3273 -2.7746 -2.0181
C -2.0634 -1.4506 -0.8060
C -0.8715 0.0410 0.7172
H 1.3406 2.7425 3.4535
N 0.2511 1.5030 2.2507
C 1.3804 0.0471 -0.9578
C -0.8718 -0.6802 -0.4544
H -1.7295 0.0502 1.3758
C 0.2660 0.7936 1.0883
C 1.3406 2.1750 2.5326
C 1.3957 0.7941 0.2465
H 3.3965 1.6092 0.0803
H -3.2390 -3.2311 -2.8580
C 2.4946 1.5651 0.6817
N 2.4853 2.2494 1.8024
C 0.2724 -0.6735 -1.3015
H -2.9137 -1.4478 -0.1289